Computed conformers of CC(=O)C/C=C\[C@@H](C=O)CF (gas phase, atoms numbered as in the SMILES, hydrogens last, ±0.4 kJ/mol)

conformer: shape | energy above the lowest (kJ/mol)
1: C1-C2-C4-C5 -158°; C2-C4-C5-C6 -74°; C5-C6-C7-C8 116°; C6-C7-C8-O9 117°; C6-C7-C10-F11 65° | 0.0
2: C1-C2-C4-C5 165°; C2-C4-C5-C6 -105°; C5-C6-C7-C8 70°; C6-C7-C8-O9 -103°; C6-C7-C10-F11 180° | 1.8
3: C1-C2-C4-C5 -63°; C2-C4-C5-C6 -64°; C5-C6-C7-C8 99°; C6-C7-C8-O9 -11°; C6-C7-C10-F11 -61° | 2.8
4: C1-C2-C4-C5 -90°; C2-C4-C5-C6 118°; C5-C6-C7-C8 119°; C6-C7-C8-O9 117°; C6-C7-C10-F11 66° | 3.3
5: C1-C2-C4-C5 -140°; C2-C4-C5-C6 120°; C5-C6-C7-C8 146°; C6-C7-C8-O9 124°; C6-C7-C10-F11 66° | 4.5